Computed proton affinities (isolated molecules, 298.15 K, ±0.5 kcal/mol)

N#Cc1ccc(CC(Br)N=O)cc1:

ion formed: atom, proton affinity (kcal/mol)
[NH+]#Cc1ccc(CC(Br)N=O)cc1: N, 194.9

COc1nc(CO)c[nH]1:

COc1[nH]cc(CO)[nH+]1: N, 229.1
C[OH+]c1nc(CO)c[nH]1: O, 175.1